## Conformers (computed, isolated molecules, atoms numbered as in the SMILES, hydrogens last, machine-learned potential, ±0.1 kcal/mol)

### C1C[C@H]2CCNC[C@@H]2[C@H]2CCNC[C@@H]2C1

{"conformer": "1", "shape": "C2 on C3 equatorial; C9 on C8 equatorial; C8 on C9 equatorial; C15 on C14 equatorial", "delta_e_kcal_per_mol": 0.00}
{"conformer": "2", "shape": "differs in other angles", "delta_e_kcal_per_mol": 4.88}
{"conformer": "3", "shape": "differs in other angles", "delta_e_kcal_per_mol": 5.20}
{"conformer": "4", "shape": "differs in other angles", "delta_e_kcal_per_mol": 6.03}
{"conformer": "5", "shape": "differs in other angles", "delta_e_kcal_per_mol": 7.10}

### CC(=O)NCSC(=O)CP(C)C

{"conformer": "1", "shape": "C1-C2-N4-C5 171°; C2-N4-C5-S6 -81°; N4-C5-S6-C7 -65°; C5-S6-C7-O8 -2°; S6-C7-C9-P10 -102°", "delta_e_kcal_per_mol": 0.00}
{"conformer": "2", "shape": "C1-C2-N4-C5 -175°; C2-N4-C5-S6 87°; N4-C5-S6-C7 68°; C5-S6-C7-O8 -4°; S6-C7-C9-P10 -104°", "delta_e_kcal_per_mol": 0.43}
{"conformer": "3", "shape": "C1-C2-N4-C5 172°; C2-N4-C5-S6 -87°; N4-C5-S6-C7 -69°; C5-S6-C7-O8 5°; S6-C7-C9-P10 101°", "delta_e_kcal_per_mol": 1.18}
{"conformer": "4", "shape": "C1-C2-N4-C5 171°; C2-N4-C5-S6 -83°; N4-C5-S6-C7 -66°; C5-S6-C7-O8 -2°; S6-C7-C9-P10 -103°", "delta_e_kcal_per_mol": 1.37}
{"conformer": "5", "shape": "C1-C2-N4-C5 170°; C2-N4-C5-S6 -80°; N4-C5-S6-C7 -66°; C5-S6-C7-O8 -1°; S6-C7-C9-P10 -98°", "delta_e_kcal_per_mol": 1.38}

### O=C(O)CBBr

{"conformer": "1", "shape": "O1-C2-O3-H7 2°; O1-C2-C4-B5 -91°; C2-C4-B5-Br6 -2°", "delta_e_kcal_per_mol": 0.00}
{"conformer": "2", "shape": "O1-C2-O3-H7 -1°; O1-C2-C4-B5 99°; C2-C4-B5-Br6 -168°", "delta_e_kcal_per_mol": 0.26}
{"conformer": "3", "shape": "O1-C2-O3-H7 0°; O1-C2-C4-B5 93°; C2-C4-B5-Br6 -177°", "delta_e_kcal_per_mol": 0.28}

### N#C[C@](O)(CF)CCCl

{"conformer": "1", "shape": "C2-C3-O4-H10 -68°; C2-C3-C5-F6 66°; C2-C3-C7-C8 -61°; C3-C7-C8-Cl9 -180°", "delta_e_kcal_per_mol": 0.00}
{"conformer": "2", "shape": "C2-C3-O4-H10 -72°; C2-C3-C5-F6 69°; C2-C3-C7-C8 52°; C3-C7-C8-Cl9 75°", "delta_e_kcal_per_mol": 0.39}
{"conformer": "3", "shape": "C2-C3-O4-H10 -68°; C2-C3-C5-F6 67°; C2-C3-C7-C8 57°; C3-C7-C8-Cl9 -178°", "delta_e_kcal_per_mol": 1.54}
{"conformer": "4", "shape": "C2-C3-O4-H10 -66°; C2-C3-C5-F6 65°; C2-C3-C7-C8 -172°; C3-C7-C8-Cl9 179°", "delta_e_kcal_per_mol": 1.71}
{"conformer": "5", "shape": "C2-C3-O4-H10 -47°; C2-C3-C5-F6 -61°; C2-C3-C7-C8 -57°; C3-C7-C8-Cl9 -178°", "delta_e_kcal_per_mol": 1.78}